Vibrations of C[Si](C)(C)N(C#Cc1cccc2ccccc12)[C@@H]1CCCNC1, C20H26N2Si (calculated, isolated molecules, harmonic)

Vibrational wavenumbers, cm⁻¹: 8, 23, 27, 29, 39, 66, 81, 91, 135, 159, 160, 168, 172, 180, 184, 192, 204, 232, 237, 247, 277, 310, 326, 350, 354, 422, 429, 443, 461, 471, 472, 496, 508, 534, 551, 568, 577, 639, 641, 675, 677, 697, 702, 741, 767, 770, 772, 785, 786, 804, 808, 823, 856, 865, 868, 874, 876, 880, 897, 912, 936, 973, 974, 984, 997, 1002, 1023, 1039, 1053, 1072, 1100, 1122, 1140, 1156, 1160, 1173, 1175, 1203, 1211, 1232, 1247, 1274, 1290, 1291, 1297, 1306, 1324, 1334, 1344, 1354, 1370, 1377, 1382, 1392, 1408, 1414, 1441, 1454, 1458, 1460, 1466, 1469, 1470, 1477, 1482, 1489, 1490, 1498, 1500, 1506, 1547, 1625, 1629, 1667, 2274, 3015, 3024, 3026, 3028, 3028, 3029, 3030, 3050, 3072, 3081, 3086, 3092, 3107, 3108, 3110, 3113, 3117, 3120, 3174, 3177, 3183, 3189, 3195, 3203, 3205, 3503
Zero-point energy: 260.0 kcal/mol
Entropy at 298.15 K (vibrations below 60 cm^-1 counted as 60): 677.1 J/(mol K)
Rotational constants (GHz): 0.354, 0.141, 0.110